Calculated conformers (isolated molecules, atoms numbered as in the SMILES, hydrogens last, machine-learned potential, ±0.004 eV):

**C[Si](C)(C)[C@@H]1CO[C@@H](C[C@@H]2C[C@@H]3SCCC[C@@H]3N2)N1**

conformer  shape                                                                                                                                energy above the lowest (eV)
1          C1-Si2-C5-C6 61°; O7-C8-C9-C10 -171°; C8-C9-C10-C11 65°; hydrogen bond N18-H···N19 2.19 Å                                            0.000
2          C1-Si2-C5-C6 -176°; O7-C8-C9-C10 -74°; C8-C9-C10-C11 180°; C11 on C12 axial; N18 on C17 equatorial; hydrogen bond N18-H···O7 2.13 Å  0.004
3          C1-Si2-C5-C6 57°; O7-C8-C9-C10 -168°; C8-C9-C10-C11 61°; C11 on C12 axial; N18 on C17 equatorial; hydrogen bond N18-H···N19 2.18 Å   0.023
4          C1-Si2-C5-C6 52°; O7-C8-C9-C10 67°; C8-C9-C10-C11 -164°; C11 on C12 axial; N18 on C17 equatorial; hydrogen bond N19-H···N18 2.16 Å   0.046
5          C1-Si2-C5-C6 -51°; O7-C8-C9-C10 180°; C8-C9-C10-C11 175°                                                                             0.108

**C[Si](C)(C)[C@@H]1CO[C@@H](C[C@@H]2C[C@H]3SCCC[C@H]3N2)N1**

conformer  shape                                                                                                                                 energy above the lowest (eV)
1          C1-Si2-C5-C6 -173°; O7-C8-C9-C10 -171°; C8-C9-C10-C11 54°; C11 on C12 axial; N18 on C17 equatorial; hydrogen bond N18-H···N19 2.13 Å  0.000
2          C1-Si2-C5-C6 65°; O7-C8-C9-C10 65°; C8-C9-C10-C11 -176°; C11 on C12 axial; N18 on C17 equatorial                                      0.023
3          C1-Si2-C5-C6 65°; O7-C8-C9-C10 -42°; C8-C9-C10-C11 -163°; C11 on C12 equatorial; N18 on C17 axial                                     0.025
4          C1-Si2-C5-C6 -168°; O7-C8-C9-C10 -171°; C8-C9-C10-C11 -176°; C11 on C12 axial; N18 on C17 equatorial                                  0.034
5          C1-Si2-C5-C6 73°; O7-C8-C9-C10 -73°; C8-C9-C10-C11 176°; C11 on C12 axial; N18 on C17 equatorial; hydrogen bond N18-H···O7 2.10 Å     0.069

**COC(=O)/C=C/CCF**

conformer  shape                                                                  energy above the lowest (eV)
1          C1-O2-C3-O4 0°; O2-C3-C5-C6 -179°; C5-C6-C7-C8 119°; C6-C7-C8-F9 177°  0.000
2          C1-O2-C3-O4 0°; O2-C3-C5-C6 180°; C5-C6-C7-C8 122°; C6-C7-C8-F9 63°    0.003
3          C1-O2-C3-O4 -1°; O2-C3-C5-C6 -179°; C5-C6-C7-C8 6°; C6-C7-C8-F9 -67°   0.012
4          C1-O2-C3-O4 0°; O2-C3-C5-C6 0°; C5-C6-C7-C8 122°; C6-C7-C8-F9 63°      0.018
5          C1-O2-C3-O4 1°; O2-C3-C5-C6 0°; C5-C6-C7-C8 5°; C6-C7-C8-F9 -67°       0.047

18
COC(=O)/C=C/CCF conformer 1, 0.000 eV
C 0.825 1.934 -3.201
O 0.906 0.827 -2.298
C 0.022 0.869 -1.288
O -0.780 1.758 -1.140
C 0.177 -0.308 -0.407
C -0.622 -0.468 0.649
C -0.546 -1.615 1.602
C -0.235 -1.127 3.002
F -0.237 -2.202 3.877
H -0.161 1.977 -3.657
H 1.588 1.756 -3.949
H 1.012 2.866 -2.674
H 0.951 -1.020 -0.660
H -1.372 0.295 0.829
H -1.506 -2.134 1.630
H 0.214 -2.329 1.288
H -0.985 -0.416 3.347
H 0.748 -0.661 3.049

18
COC(=O)/C=C/CCF conformer 2, 0.003 eV
C 1.187 0.856 3.535
O 0.304 0.270 2.574
C 0.768 0.292 1.312
O 1.833 0.765 1.003
C -0.202 -0.337 0.390
C 0.060 -0.419 -0.915
C -0.864 -1.028 -1.918
C -1.249 -0.052 -3.009
F -0.117 0.317 -3.723
H 1.364 1.902 3.298
H 2.138 0.329 3.544
H 0.685 0.757 4.490
H -1.114 -0.724 0.823
H 0.996 -0.010 -1.277
H -1.774 -1.382 -1.431
H -0.382 -1.887 -2.390
H -1.685 0.857 -2.595
H -1.948 -0.505 -3.711

18
COC(=O)/C=C/CCF conformer 3, 0.012 eV
C -2.328 -1.998 -2.026
O -1.409 -1.617 -0.998
C -0.958 -0.355 -1.099
O -1.287 0.397 -1.984
C -0.029 -0.040 0.006
C 0.503 1.180 0.092
C 1.463 1.650 1.137
C 1.964 0.592 2.087
F 0.929 0.138 2.895
H -2.599 -3.024 -1.809
H -3.204 -1.355 -2.005
H -1.856 -1.922 -3.002
H 0.167 -0.823 0.724
H 0.213 1.900 -0.665
H 2.331 2.096 0.642
H 1.002 2.456 1.713
H 2.734 0.995 2.743
H 2.364 -0.269 1.551

18
COC(=O)/C=C/CCF conformer 4, 0.018 eV
C -0.692 -3.159 1.248
O -0.319 -1.842 0.833
C 0.091 -1.762 -0.443
O 0.139 -2.715 -1.185
C 0.475 -0.397 -0.851
C 0.424 0.669 -0.050
C 0.808 2.046 -0.486
C -0.324 3.037 -0.320
F -0.651 3.148 1.025
H -0.987 -3.063 2.287
H -1.518 -3.526 0.645
H 0.149 -3.839 1.148
H 0.812 -0.324 -1.876
H 0.079 0.550 0.969
H 1.655 2.400 0.106
H 1.114 2.040 -1.533
H -1.220 2.710 -0.847
H -0.035 4.026 -0.671

**COC(=O)/C=C\CCF**

conformer  shape                                                                   energy above the lowest (eV)
1          C1-O2-C3-O4 -1°; O2-C3-C5-C6 -168°; C5-C6-C7-C8 -89°; C6-C7-C8-F9 -60°  0.000
2          C1-O2-C3-O4 0°; O2-C3-C5-C6 177°; C5-C6-C7-C8 -133°; C6-C7-C8-F9 -62°   0.011
3          C1-O2-C3-O4 0°; O2-C3-C5-C6 -168°; C5-C6-C7-C8 -88°; C6-C7-C8-F9 -175°  0.028
4          C1-O2-C3-O4 1°; O2-C3-C5-C6 14°; C5-C6-C7-C8 -92°; C6-C7-C8-F9 -61°     0.088

18
COC(=O)/C=C\CCF conformer 1, 0.000 eV
C 2.662 -0.182 -2.071
O 2.241 0.434 -0.850
C 1.003 0.093 -0.454
O 0.297 -0.664 -1.080
C 0.662 0.767 0.813
C -0.403 0.457 1.564
C -1.430 -0.594 1.275
C -2.578 -0.045 0.455
F -3.205 0.983 1.152
H 2.002 0.104 -2.885
H 3.669 0.180 -2.246
H 2.653 -1.264 -1.970
H 1.342 1.544 1.129
H -0.551 1.037 2.466
H -1.826 -0.982 2.214
H -0.994 -1.415 0.710
H -2.220 0.361 -0.489
H -3.325 -0.815 0.266

18
COC(=O)/C=C\CCF conformer 2, 0.011 eV
C 3.552 0.156 -0.469
O 2.507 0.292 0.498
C 1.289 -0.070 0.054
O 1.094 -0.471 -1.069
C 0.291 0.099 1.131
C -1.025 -0.108 1.004
C -1.775 -0.533 -0.218
C -3.011 0.312 -0.432
F -3.876 0.167 0.649
H 3.346 0.774 -1.339
H 4.455 0.486 0.031
H 3.643 -0.880 -0.784
H 0.694 0.415 2.082
H -1.633 0.051 1.887
H -2.094 -1.571 -0.093
H -1.144 -0.487 -1.101
H -3.548 -0.001 -1.325
H -2.765 1.371 -0.508

18
COC(=O)/C=C\CCF conformer 3, 0.028 eV
C -1.746 0.657 -2.803
O -1.891 0.670 -1.379
C -0.781 0.321 -0.707
O 0.256 0.023 -1.251
C -1.031 0.348 0.749
C -0.068 0.272 1.675
C 1.406 0.142 1.438
C 1.797 -1.318 1.322
F 3.177 -1.417 1.226
H -1.493 -0.342 -3.146
H -2.708 0.966 -3.195
H -0.965 1.347 -3.110
H -2.064 0.455 1.045
H -0.388 0.294 2.710
H 1.947 0.577 2.278
H 1.701 0.649 0.524
H 1.364 -1.758 0.425
H 1.488 -1.887 2.199

18
COC(=O)/C=C\CCF conformer 4, 0.088 eV
C 2.011 1.716 -0.556
O 0.871 0.863 -0.393
C -0.016 0.935 -1.404
O 0.148 1.644 -2.367
C -1.191 0.055 -1.245
C -1.610 -0.589 -0.148
C -0.998 -0.601 1.220
C -0.033 -1.754 1.398
F -0.707 -2.960 1.240
H 1.701 2.756 -0.607
H 2.630 1.542 0.317
H 2.547 1.459 -1.465
H -1.765 -0.028 -2.157
H -2.504 -1.189 -0.262
H -1.790 -0.698 1.963
H -0.453 0.318 1.416
H 0.759 -1.718 0.653
H 0.399 -1.750 2.398

**C=C(C)/C=C/C=C\c1ccncc1**

conformer  shape                                                  energy above the lowest (eV)
1          C1-C2-C4-C5 -179°; C4-C5-C6-C7 178°; C6-C7-C8-C9 141°  0.000
2          C1-C2-C4-C5 -30°; C4-C5-C6-C7 177°; C6-C7-C8-C9 -40°   0.139
3          C1-C2-C4-C5 -32°; C4-C5-C6-C7 -176°; C6-C7-C8-C9 39°   0.141
4          C1-C2-C4-C5 178°; C4-C5-C6-C7 37°; C6-C7-C8-C9 42°     0.175
5          C1-C2-C4-C5 35°; C4-C5-C6-C7 -40°; C6-C7-C8-C9 137°    0.315

**CO/C(=C/c1ccc(OC)cc1)C1CC1**

conformer  shape                                                                      energy above the lowest (eV)
1          C1-O2-C3-C4 3°; C3-C4-C5-C6 -142°; C7-C8-O9-C10 1°; O2-C3-C13-C14 -66°     0.000
2          C1-O2-C3-C4 141°; C3-C4-C5-C6 35°; C7-C8-O9-C10 180°; O2-C3-C13-C14 -127°  0.118
3          C1-O2-C3-C4 141°; C3-C4-C5-C6 36°; C7-C8-O9-C10 -1°; O2-C3-C13-C14 -57°    0.121